Effects of one substituent, computed (isolated molecules, 298.15 K, ±3 kJ/mol):

Bond dissociation enthalpy

substituent	molecule	product	bond dissociation enthalpy (kJ/mol)
methylsulfonyl	CC(=O)OC(N)C(=O)NCS(C)(=O)=O	CC(=O)OC(N)C(=O)N[CH]S(C)(=O)=O + [H]	398
methoxy	COCNC(=O)C(N)OC(C)=O	CO[CH]NC(=O)C(N)OC(C)=O + [H]	398
hydroxy	CC(=O)OC(N)C(=O)NCO	CC(=O)OC(N)C(=O)N[CH]O + [H]	388
ethyl	CCCNC(=O)C(N)OC(C)=O	CC[CH]NC(=O)C(N)OC(C)=O + [H]	393
benzyl	CC(=O)OC(N)C(=O)NCCc1ccccc1	CC(=O)OC(N)C(=O)N[CH]Cc1ccccc1 + [H]	393
dimethylamino	CC(=O)OC(N)C(=O)NCN(C)C	CC(=O)OC(N)C(=O)N[CH]N(C)C + [H]	388
bromo	CC(=O)OC(N)C(=O)NCBr	CC(=O)OC(N)C(=O)N[CH]Br + [H]	401
cyano	CC(=O)OC(N)C(=O)NCC#N	CC(=O)OC(N)C(=O)N[CH]C#N + [H]	356
acetyl	CC(=O)CNC(=O)C(N)OC(C)=O	CC(=O)[CH]NC(=O)C(N)OC(C)=O + [H]	351
cyclopropyl	CC(=O)OC(N)C(=O)NCC1CC1	CC(=O)OC(N)C(=O)N[CH]C1CC1 + [H]	385
tert-butyl	CC(=O)OC(N)C(=O)NCC(C)(C)C	CC(=O)OC(N)C(=O)N[CH]C(C)(C)C + [H]	396
chloro	CC(=O)OC(N)C(=O)NCCl	CC(=O)OC(N)C(=O)N[CH]Cl + [H]	397

substituent	molecule	product	bond dissociation enthalpy (kJ/mol)
phenoxy	COC(=O)C(N)C(=O)NCOc1ccccc1	COC(=O)[CH]N + O=[C]NCOc1ccccc1	294
aminomethyl	COC(=O)C(N)C(=O)NCCN	COC(=O)[CH]N + NCCN[C]=O	286
4-fluorophenyl	COC(=O)C(N)C(=O)NCc1ccc(F)cc1	COC(=O)[CH]N + O=[C]NCc1ccc(F)cc1	292
silyl	COC(=O)C(N)C(=O)NC[SiH3]	COC(=O)[CH]N + O=[C]NC[SiH3]	291
carboxy	COC(=O)C(N)C(=O)NCC(=O)O	COC(=O)[CH]N + O=[C]NCC(=O)O	291
trifluoromethyl	COC(=O)C(N)C(=O)NCC(F)(F)F	COC(=O)[CH]N + O=[C]NCC(F)(F)F	295
methylthio	COC(=O)C(N)C(=O)NCSC	COC(=O)[CH]N + CSCN[C]=O	292
ethynyl	C#CCNC(=O)C(N)C(=O)OC	C#CCN[C]=O + COC(=O)[CH]N	290
cyano	COC(=O)C(N)C(=O)NCC#N	COC(=O)[CH]N + N#CCN[C]=O	296
chloro	COC(=O)C(N)C(=O)NCCl	COC(=O)[CH]N + O=[C]NCCl	294
methyl	CCNC(=O)C(N)C(=O)OC	CCN[C]=O + COC(=O)[CH]N	290
vinyl	C=CCNC(=O)C(N)C(=O)OC	C=CCN[C]=O + COC(=O)[CH]N	289

Hydrolysis of the C(=O)-O bond with O

substituent	molecule	product	reaction enthalpy (kJ/mol)
cyclobutyl	CC(=O)OC(=O)CC1CCC1	CC(=O)O + O=C(O)CC1CCC1	-44
aminomethyl	CC(=O)OC(=O)CCN	CC(=O)O + NCCC(=O)O	-45
2-thienyl	CC(=O)OC(=O)Cc1cccs1	CC(=O)O + O=C(O)Cc1cccs1	-36
dihydroxyboryl	CC(=O)OC(=O)CB(O)O	CC(=O)O + O=C(O)CB(O)O	-47
acetyl	CC(=O)CC(=O)OC(C)=O	CC(=O)CC(=O)O + CC(=O)O	-38
fluoromethyl	CC(=O)OC(=O)CCF	CC(=O)O + O=C(O)CCF	-45
chloro	CC(=O)OC(=O)CCl	CC(=O)O + O=C(O)CCl	-40
4-fluorophenyl	CC(=O)OC(=O)Cc1ccc(F)cc1	CC(=O)O + O=C(O)Cc1ccc(F)cc1	-38
bromo	CC(=O)OC(=O)CBr	CC(=O)O + O=C(O)CBr	-38
cyclopropyl	CC(=O)OC(=O)CC1CC1	CC(=O)O + O=C(O)CC1CC1	-43
formyl	CC(=O)OC(=O)CC=O	CC(=O)O + O=CCC(=O)O	-40
oxiranyl	CC(=O)OC(=O)CC1CO1	CC(=O)O + O=C(O)CC1CO1	-41